**Proton affinities, computed (gas phase, 298.15 K, ±0.02 eV)**

CC(=O)N=CB(O)O:

ion formed: atom | proton affinity (eV)
- CC(=O)[NH+]=CB(O)O: N | 9.281
- CC(=[OH+])N=CB(O)O: O | 8.940

OCc1nn[nH]n1:

- OCc1n[nH]n[nH+]1: N | 9.002
- OCc1nn[nH][nH+]1: N | 8.385
- OCc1n[nH][nH+]n1: N | 8.078
- [OH2+]Cc1nn[nH]n1: O | 8.039

O=C(Cl)CF:

- [OH+]=C(Cl)CF: O | 7.459

C#Cc1nc(C2CC2)c[nH]1:

- C#Cc1[nH]cc(C2CC2)[nH+]1: N | 10.020

CC(=O)c1cc(N(C)C)cc(S(C)(=O)=O)c1:

- CC(=O)c1cc([NH+](C)C)cc(S(C)(=O)=O)c1: N | 9.396
- CC(=[OH+])c1cc(N(C)C)cc(S(C)(=O)=O)c1: O | 8.905
- CC(=O)c1cc(N(C)C)cc(S(C)(=O)=[OH+])c1: O | 8.769

CC(C)c1ccnc(C2CC2)n1:

- CC(C)c1ccnc(C2CC2)[nH+]1: N | 9.834
- CC(C)c1cc[nH+]c(C2CC2)n1: N | 9.829